**Proton affinities (calculated, gas phase, 298.15 K, ±3 kJ/mol)**

O=C(NC1CC1OC1CNCOC1)c1nccc2ccncc12

{"ion_formed": "O=C(NC1CC1OC1C[NH2+]COC1)c1nccc2ccncc12", "atom": "N", "proton_affinity_kj_per_mol": 985.6}
{"ion_formed": "O=C(NC1CC1OC1CNCOC1)c1[nH+]ccc2ccncc12", "atom": "N", "proton_affinity_kj_per_mol": 966.6}
{"ion_formed": "O=C(NC1CC1OC1CNCOC1)c1nccc2cc[nH+]cc12", "atom": "N", "proton_affinity_kj_per_mol": 965.1}
{"ion_formed": "[OH+]=C(NC1CC1OC1CNCOC1)c1nccc2ccncc12", "atom": "O", "proton_affinity_kj_per_mol": 923.7}

O=C(NC1CCC2CCOC2S1)C1CCCCC1

{"ion_formed": "[OH+]=C(NC1CCC2CCOC2S1)C1CCCCC1", "atom": "O", "proton_affinity_kj_per_mol": 918.7}
{"ion_formed": "O=C(NC1CCC2CCOC2[SH+]1)C1CCCCC1", "atom": "S", "proton_affinity_kj_per_mol": 881.5}